Distorted molecules, computed positions (Å) and forces (eV/Å, ±0.009). Atoms in the order of the SMILES, hydrogens last

C(=C\OC[C@H]1CO1)/Cc1ccccc1

Energy above the relaxed shape: 7.717 eV

28
positions, forces
C 0.252 -0.592 -0.721 -4.996 4.274 -4.371
C -0.401 0.130 -1.714 -4.559 -1.258 3.940
O -2.068 0.276 -1.518 8.413 4.128 -6.992
C -2.555 -0.244 -0.485 -3.734 -6.696 0.350
C -3.988 0.076 -0.828 -1.912 2.040 1.759
C -5.034 -0.719 -1.508 -2.158 7.932 -4.095
O -5.068 -0.692 -0.247 0.078 -0.489 7.046
C 1.637 -0.461 -0.892 3.892 -3.955 1.493
C 2.284 0.005 0.374 -0.716 -2.200 -1.789
C 2.188 1.290 0.722 0.008 3.702 0.367
C 2.888 1.728 1.826 -0.407 1.553 2.319
C 3.622 0.935 2.796 -0.955 -2.863 -3.401
C 3.790 -0.432 2.494 -9.318 9.134 -7.834
C 2.909 -0.835 1.176 5.064 -0.514 5.929
H -0.415 -0.837 0.087 0.790 -0.888 0.461
H -0.196 0.879 -2.440 0.555 -0.109 -0.595
H -2.445 -1.496 -0.800 -0.260 2.381 2.542
H -2.224 0.174 0.435 0.280 -0.351 1.349
H -4.164 1.229 -0.724 0.103 -2.239 -0.420
H -5.876 -0.025 -2.012 1.626 -1.243 0.702
H -4.924 -1.476 -2.080 1.324 -5.719 -3.182
H 2.062 0.103 -1.707 -0.648 0.166 -0.527
H 1.944 -1.568 -1.016 0.451 1.547 -0.141
H 1.561 1.968 0.072 0.960 -0.499 1.009
H 2.729 2.780 2.132 0.247 -0.607 -0.319
H 3.940 1.275 3.707 0.978 1.490 1.774
H 4.285 -1.146 2.767 5.445 -7.334 4.023
H 3.122 -1.862 1.149 -0.552 -1.382 -1.395

COC(=O)/C=C/C=C/C=C/[C@H]1CO1

Energy above the relaxed shape: 1.795 eV

25
positions, forces
C -3.840 -4.849 -0.206 3.735 -1.754 -6.357
O -3.230 -3.715 0.283 -4.078 -1.731 3.827
C -2.348 -3.138 -0.372 3.815 2.835 -2.576
O -1.913 -3.444 -1.464 -0.345 -0.635 -0.153
C -1.859 -1.946 0.343 0.904 0.984 -0.540
C -0.906 -1.171 -0.258 -1.609 -0.877 2.243
C -0.347 -0.016 0.312 0.572 2.512 2.864
C 0.643 0.760 -0.194 -0.374 0.573 0.829
C 1.225 1.992 0.391 -3.490 -2.414 1.864
C 2.137 2.736 -0.134 1.602 0.230 -2.462
C 2.736 3.891 0.454 -2.611 0.523 3.641
C 4.053 4.301 0.160 5.035 1.369 2.083
O 3.031 4.985 -0.376 -2.324 1.783 -1.747
H -4.472 -5.370 0.377 -2.022 -0.766 2.737
H -2.959 -5.618 -0.510 -1.948 1.553 0.693
H -4.333 -4.665 -1.233 0.612 0.018 1.645
H -2.296 -1.715 1.304 0.036 0.130 0.003
H -0.502 -1.520 -1.134 0.707 -0.720 -2.226
H -0.669 0.318 1.345 -0.098 -0.626 -1.200
H 1.004 0.446 -1.115 0.923 -0.293 -1.799
H 0.752 2.313 1.324 0.272 -0.190 0.014
H 2.479 2.466 -1.118 0.414 -0.044 -0.325
H 2.239 4.180 1.477 1.191 -0.428 -1.845
H 4.669 4.950 0.928 -1.094 -1.658 -1.289
H 4.664 3.778 -0.560 0.174 -0.375 0.080

Cc1ccc(C(=N)C[SiH3])cc1

Energy above the relaxed shape: 10.958 eV

24
positions, forces
C 2.613 1.290 -2.675 -26.338 -3.881 -5.154
C 1.564 0.653 -1.391 8.802 2.841 -11.233
C 1.205 1.702 -0.848 -6.960 4.697 11.315
C 0.405 1.280 0.414 2.120 -1.108 -4.330
C 0.221 -0.207 0.611 -1.345 10.671 4.288
C -0.518 -0.355 1.827 -3.336 -5.370 1.130
N -0.581 0.129 2.982 4.159 5.881 0.324
C -1.512 -1.483 1.798 -2.514 -3.089 -1.276
Si -3.313 -1.013 1.038 5.988 3.301 0.414
C 0.753 -1.001 -0.202 2.473 -7.395 -7.071
C 1.408 -0.594 -1.482 -7.966 2.202 13.114
H 2.055 2.235 -3.242 1.508 -1.987 2.023
H 3.414 1.389 -2.644 22.411 2.825 2.050
H 2.396 0.528 -3.578 0.757 1.231 1.847
H 1.353 2.753 -0.976 0.411 0.002 -0.526
H -0.029 2.021 1.027 -0.543 0.403 0.788
H 0.187 1.020 2.860 -2.067 -2.391 1.294
H -1.779 -2.165 2.750 1.103 2.047 -1.766
H -1.209 -2.199 1.003 -0.024 -0.039 0.531
H -4.041 -2.057 0.910 -3.202 -4.577 -0.658
H -3.060 -0.268 -0.189 -0.081 -0.052 -0.566
H -3.786 -0.088 1.926 -1.309 1.573 1.635
H 0.612 -2.104 -0.098 0.164 0.887 0.208
H 1.792 -1.163 -2.023 5.791 -8.671 -8.382

OCCc1ccc(O)s1

Energy above the relaxed shape: 5.917 eV

17
positions, forces
O -0.360 -1.006 2.369 -2.654 1.038 -2.983
C 0.735 -0.038 2.236 -3.874 -2.461 -2.187
C 1.401 -0.400 0.959 -1.262 12.865 1.197
C 0.563 0.023 -0.154 4.620 2.623 3.641
C -0.121 -0.851 -0.693 -6.967 -7.335 -5.705
C -1.133 -0.441 -1.642 3.417 4.475 -0.346
C -0.730 0.909 -1.822 -6.963 0.294 -4.699
O -1.669 1.890 -2.829 5.006 2.957 9.007
S 0.293 1.603 -0.776 1.481 1.232 1.375
H -1.005 -0.810 1.510 2.457 -0.859 3.391
H 1.170 -0.151 3.118 2.996 -0.812 3.395
H 0.293 0.909 2.311 -0.383 1.698 -0.712
H 2.073 -1.026 1.023 5.437 -7.652 -0.264
H 2.237 0.531 0.957 -1.317 -1.596 0.015
H -0.140 -1.932 -0.710 0.982 -0.154 1.384
H -1.425 -0.891 -2.542 -1.087 -1.273 -0.511
H -1.899 1.396 -3.488 -1.886 -5.039 -5.998

O=C(/C=C/[C@H](O)[N+](=O)[O-])CO

Energy above the relaxed shape: 5.689 eV

18
positions, forces
O 1.820 0.642 -1.431 0.351 0.342 1.508
C 0.959 -0.229 -1.260 5.076 1.972 -10.549
C 0.128 -0.381 -0.246 -2.368 -0.191 6.273
C 0.363 0.461 0.830 -5.657 -5.259 0.225
C -0.584 0.265 2.123 7.965 -6.778 -0.891
O -1.349 -0.814 2.073 -6.133 -0.619 -1.998
N -1.255 1.325 2.323 -0.841 14.728 5.247
O -2.416 1.493 2.206 -3.444 -1.852 -1.536
O -0.625 2.447 2.850 -0.353 -4.384 -2.039
C 0.857 -0.982 -2.714 -8.109 -5.622 6.997
O 1.505 -0.620 -3.744 3.397 2.036 -1.300
H -0.534 -1.266 -0.271 0.085 0.942 0.497
H 1.006 1.192 0.962 3.229 3.341 -0.149
H 0.090 0.102 3.048 -0.525 0.611 -1.510
H -2.383 -0.412 1.737 4.177 -1.764 1.399
H -0.326 -1.005 -2.981 2.267 -0.136 0.821
H 0.965 -2.180 -2.129 0.283 2.395 -2.247
H 2.054 0.079 -3.329 0.599 0.242 -0.748

CC#CN1C[C@H]1OC(C)=O

Energy above the relaxed shape: 8.283 eV

19
positions, forces
C 1.876 3.662 0.201 4.993 -10.277 2.560
C 1.023 2.483 0.262 -3.462 -1.564 -1.681
C 0.173 1.605 0.050 1.882 1.575 -0.286
N -0.707 0.642 -0.415 1.274 2.085 0.759
C -1.909 0.628 0.416 -0.806 -14.492 -14.739
C -0.969 -0.496 0.555 4.769 7.827 4.610
O -1.039 -1.527 -0.086 -2.945 -10.213 -3.690
C 0.052 -2.459 -0.214 -4.870 0.958 -1.503
C -0.212 -3.817 -0.829 -22.746 9.499 -0.647
O 1.082 -1.994 -0.070 5.545 1.170 1.302
H 1.554 4.503 0.401 -3.686 8.173 0.939
H 2.635 3.490 -0.542 0.103 0.659 -0.345
H 2.394 3.377 1.246 0.073 1.194 -1.946
H -2.050 1.263 0.956 -2.838 12.475 11.210
H -2.820 0.339 -0.448 2.187 0.921 3.182
H -0.085 -0.390 1.323 -2.164 -0.507 -0.826
H 0.572 -4.036 -0.898 19.649 -7.798 -2.104
H -1.068 -4.264 -0.327 0.921 -0.848 0.233
H -0.795 -3.522 -1.941 2.121 -0.837 2.969